**Conformers (computed, gas phase, atoms numbered as in the SMILES, hydrogens last, ±0.004 eV)**

COc1ccc([C@@H]2CCO2)cc1:

{"conformer": "1", "shape": "C1-O2-C3-C4 -180°; C5-C6-C7-C8 65°", "relative_energy_ev": 0.000}
{"conformer": "2", "shape": "C1-O2-C3-C4 -179°; C5-C6-C7-C8 -101°", "relative_energy_ev": 0.001}

CP(C)[C@@H]1CCO1:

{"conformer": "1", "shape": "C1-P2-C4-C5 61°", "relative_energy_ev": 0.000}
{"conformer": "2", "shape": "C1-P2-C4-C5 -85°", "relative_energy_ev": 0.064}
{"conformer": "3", "shape": "C1-P2-C4-C5 -62°", "relative_energy_ev": 0.095}

CS[C@@H]1CCO1:

{"conformer": "1", "shape": "C1-S2-C3-C4 52°", "relative_energy_ev": 0.000}
{"conformer": "2", "shape": "C1-S2-C3-C4 169°", "relative_energy_ev": 0.003}
{"conformer": "3", "shape": "C1-S2-C3-C4 -78°", "relative_energy_ev": 0.110}